Enthalpies of isomers, calculated (gas phase, 298.15 K):

**C7H11NO3S (±0.9 kJ/mol)**

isomer	relative enthalpy (kJ/mol)
CS[C@H]1C(=O)OC[C@@H]1NC(C)=O	2
CS[C@H]1C(=O)OC[C@H]1NC(C)=O	0

**C5H10N2O3 (±0.8 kJ/mol)**

isomer	relative enthalpy (kJ/mol)
NC[C@H](C[N+](=O)[O-])[C@H]1CO1	0
NC[C@H](C[N+](=O)[O-])[C@@H]1CO1	0

**C7H10N2O4 (±2 kJ/mol)**

isomer	relative enthalpy (kJ/mol)
CC(=O)NCC(=O)O/N=C/[C@H]1CO1	299
CC(=O)N/C=N\OC(=O)C[C@H]1CO1	259
CC(=O)CC(=O)O/N=C\NC(C)=O	138
COC[C@H](C(=O)O)C(=O)NCC#N	70
NC(=O)CNC(=O)[C@H](C=O)CC=O	24
CC(=O)N/C=N\C(=O)COC(C)=O	0